Enthalpies of isomers (computed, isolated molecules, 298.15 K, ±3 kJ/mol)

C8H11BO3

isomer	ΔH relative to the lowest isomer listed (kJ/mol)
C=CO[C@@H](C#CC)/C=C\B(O)O	421.9
C=C/C=C(\CC=C)C(=O)B(O)O	283.9
C[C@@H](Oc1ccccc1)B(O)O	140.5
CCOc1ccc(B(O)O)cc1	126.9
Cc1ccc(COB(O)O)cc1	0.0

C8H8N2O5S

isomer	ΔH relative to the lowest isomer listed (kJ/mol)
O=CCNS(=O)(=O)c1cccc([N+](=O)[O-])c1	276.3
O=Cc1cccc(S(=O)(=O)NC[N+](=O)[O-])c1	256.6
CS(=O)(=O)c1ncnc2c1O[C@@H](C(=O)O)C2	0.0